Tautomeric equilibria, computed (gas phase, 298.15 K, machine-learned potential, ±0.4 kcal/mol)

tautomer A: tautomer B, ΔH (A to B) (kcal/mol), ΔG (A to B) (kcal/mol)
CC(=O)CC(C)(C)S: C=C(O)CC(C)(C)S, 12.5, 13.0
CC(=O)CC(C)(C)S: CC(O)=CC(C)(C)S, 8.7, 9.3
O=C=NCC(=O)O: O=C=NC=C(O)O, 21.6, 21.4